# Conformers of COC(=O)CC(=O)/N=C\[SiH3], calculated (gas phase, atoms numbered as in the SMILES, hydrogens last, from a machine-learned potential, ±0.1 kcal/mol)

| conformer | shape | energy above the lowest (kcal/mol) |
| --- | --- | --- |
| 1 | C1-O2-C3-O4 0°; O2-C3-C5-C6 174°; C3-C5-C6-O7 117°; C5-C6-N8-C9 115° | 0.00 |
| 2 | C1-O2-C3-O4 1°; O2-C3-C5-C6 35°; C3-C5-C6-O7 -124°; C5-C6-N8-C9 -145° | 1.11 |